Calculated positions (Å), relaxed molecules. Atoms in the order of the SMILES, hydrogens last

**[SiH3]c1ccc(CCl)[nH]1**

Bonds of each atom but hydrogen, with their lengths:
Si1: C2 1.849, H9 1.473, H10 1.479, H11 1.475
C2: Si1 1.849, C3 1.383, N8 1.380
C3: C2 1.383, C4 1.415, H12 1.078
C4: C3 1.415, C5 1.378, H13 1.077
C5: C4 1.378, C6 1.477, N8 1.364
C6: C5 1.477, Cl7 1.803, H14 1.087, H15 1.085
Cl7: C6 1.803
N8: C2 1.380, C5 1.364, H16 1.003

Aromatic bonds: C2:C3, C2:N8, C3:C4, C4:C5, C5:N8

Si1: at (2.144, 0.225, -1.787)
C2: at (0.749, -0.280, -0.683)
C3: at (0.122, -1.499, -0.499)
C4: at (-0.920, -1.326, 0.443)
C5: at (-0.905, -0.003, 0.828)
C6: at (-1.736, 0.707, 1.821)
Cl7: at (-2.509, 2.179, 1.124)
N8: at (0.107, 0.612, 0.152)
H9: at (1.811, 0.017, -3.207)
H10: at (2.386, 1.665, -1.552)
H11: at (3.374, -0.528, -1.480)
H12: at (0.386, -2.417, -0.998)
H13: at (-1.602, -2.075, 0.808)
H14: at (-1.160, 1.063, 2.671)
H15: at (-2.536, 0.063, 2.171)
H16: at (0.290, 1.598, 0.185)

**C[S@](=O)[C@H]1CC[C@H](c2cccs2)C1=O**

Bonds of each atom but hydrogen, with their lengths:
C1: S2 1.791, H15 1.088, H16 1.089, H17 1.088
S2: C1 1.791, O3 1.481, C4 1.841
O3: S2 1.481
C4: S2 1.841, C5 1.525, C13 1.523, H18 1.089
C5: C4 1.525, C6 1.533, H19 1.088, H20 1.090
C6: C5 1.533, C7 1.533, H21 1.091, H22 1.089
C7: C6 1.533, C8 1.509, C13 1.528, H23 1.090
C8: C7 1.509, C9 1.369, S12 1.723
C9: C8 1.369, C10 1.423, H24 1.080
C10: C9 1.423, C11 1.364, H25 1.078
C11: C10 1.364, S12 1.712, H26 1.077
S12: C8 1.723, C11 1.712
C13: C4 1.523, C7 1.528, O14 1.208
O14: C13 1.208

Double bonds: S2=O3, C13=O14
Aromatic bonds: C8:C9, C8:S12, C9:C10, C10:C11, C11:S12

C1: at (1.204, 3.623, -0.305)
S2: at (-0.273, 2.988, 0.485)
O3: at (-0.280, 3.495, 1.877)
C4: at (0.302, 1.241, 0.575)
C5: at (-0.600, 0.478, 1.540)
C6: at (-1.753, -0.005, 0.652)
C7: at (-1.064, -0.428, -0.651)
C8: at (-0.425, -1.793, -0.575)
C9: at (0.707, -2.231, -1.208)
C10: at (0.997, -3.599, -0.943)
C11: at (0.080, -4.174, -0.113)
S12: at (-1.135, -3.061, 0.351)
C13: at (0.059, 0.599, -0.785)
O14: at (0.641, 0.877, -1.806)
H15: at (1.372, 3.077, -1.231)
H16: at (2.033, 3.498, 0.390)
H17: at (1.032, 4.679, -0.500)
H18: at (1.357, 1.268, 0.842)
H19: at (-0.922, 1.103, 2.370)
H20: at (-0.053, -0.374, 1.944)
H21: at (-2.437, 0.819, 0.446)
H22: at (-2.331, -0.806, 1.111)
H23: at (-1.716, -0.369, -1.522)
H24: at (1.302, -1.597, -1.848)
H25: at (1.846, -4.126, -1.348)
H26: at (0.054, -5.186, 0.255)